Molecules relaxed and distorted: calculated positions (Å); atoms in the order of the SMILES, hydrogens last

## NC[C@H](CC(F)(F)F)[C@@H]1CO1

Relaxed:
atom x y z
N1 2.101 0.490 0.088
C2 0.815 1.155 -0.123
C3 -0.330 0.143 -0.182
C4 -0.395 -0.809 1.013
C5 -0.609 -0.141 2.340
F6 0.475 0.548 2.746
F7 -0.872 -1.037 3.299
F8 -1.629 0.727 2.318
C9 -0.220 -0.690 -1.431
C10 -0.985 -0.357 -2.628
O11 -1.389 -1.438 -1.779
H12 2.854 1.071 -0.249
H13 2.265 0.354 1.076
H14 0.852 1.666 -1.086
H15 0.594 1.914 0.633
H16 -1.273 0.692 -0.235
H17 0.523 -1.394 1.088
H18 -1.223 -1.502 0.866
H19 0.709 -1.238 -1.546
H20 -0.622 -0.656 -3.603
H21 -1.642 0.504 -2.608

185.8 kJ/mol higher:
atom x y z
N1 2.125 0.470 0.089
C2 0.811 1.192 -0.211
C3 -0.372 0.167 -0.148
C4 -0.389 -0.782 1.063
C5 -0.600 -0.234 2.339
F6 0.409 0.495 2.700
F7 -0.865 -1.032 3.317
F8 -1.629 0.710 2.292
C9 -0.213 -0.723 -1.392
C10 -0.941 -0.439 -2.676
O11 -1.373 -1.436 -1.774
H12 2.850 1.033 -0.264
H13 2.313 0.357 1.041
H14 0.840 1.690 -1.079
H15 0.582 1.863 0.571
H16 -1.178 0.659 -0.261
H17 0.539 -1.396 1.077
H18 -1.242 -1.537 0.836
H19 0.671 -1.205 -1.492
H20 -0.600 -0.611 -3.647
H21 -1.695 0.538 -2.589

## O=C[C@H](/C=C/CCO)c1ccccc1

Relaxed:
atom x y z
O1 -1.009 -2.399 0.332
C2 -0.865 -1.480 1.101
C3 -0.607 -0.038 0.682
C4 -0.379 0.027 -0.797
C5 -1.339 0.288 -1.683
C6 -1.177 0.065 -3.151
C7 -1.687 -1.334 -3.509
O8 -0.943 -2.354 -2.882
C9 0.528 0.526 1.504
C10 1.753 -0.142 1.547
C11 2.809 0.367 2.294
C12 2.652 1.550 3.008
C13 1.434 2.220 2.971
C14 0.378 1.708 2.224
H15 -0.915 -1.645 2.191
H16 -1.524 0.504 0.937
H17 0.607 -0.260 -1.148
H18 -2.332 0.544 -1.324
H19 -1.732 0.806 -3.729
H20 -0.124 0.130 -3.427
H21 -2.751 -1.413 -3.258
H22 -1.585 -1.499 -4.580
H23 -1.033 -2.265 -1.925
H24 1.883 -1.065 0.995
H25 3.752 -0.161 2.320
H26 3.471 1.947 3.589
H27 1.304 3.140 3.523
H28 -0.568 2.234 2.195

35.8 kJ/mol higher:
atom x y z
O1 -0.980 -2.402 0.327
C2 -0.875 -1.511 1.083
C3 -0.589 -0.021 0.682
C4 -0.373 0.051 -0.793
C5 -1.351 0.276 -1.687
C6 -1.172 0.076 -3.176
C7 -1.675 -1.338 -3.495
O8 -0.916 -2.349 -2.869
C9 0.530 0.549 1.511
C10 1.775 -0.151 1.542
C11 2.804 0.379 2.291
C12 2.644 1.528 3.023
C13 1.439 2.223 2.953
C14 0.411 1.698 2.209
H15 -0.923 -1.650 2.199
H16 -1.536 0.485 0.922
H17 0.617 -0.238 -1.141
H18 -2.321 0.525 -1.285
H19 -1.753 0.794 -3.746
H20 -0.134 0.104 -3.397
H21 -2.772 -1.398 -3.236
H22 -1.594 -1.469 -4.578
H23 -1.037 -2.253 -1.926
H24 1.857 -1.052 0.989
H25 3.734 -0.115 2.338
H26 3.501 1.962 3.622
H27 1.327 3.152 3.515
H28 -0.591 2.182 2.161

## Cc1ccc([C@H]2C[C@H]2C(=O)O)cc1

645.7 kJ/mol higher:
atom x y z
C1 2.104 0.452 -3.326
C2 1.499 0.122 -2.155
C3 2.037 -0.157 -0.913
C4 1.471 -0.697 0.172
C5 -0.130 -0.554 0.196
C6 -0.937 -1.213 1.320
C7 -0.626 -0.877 2.884
C8 -1.682 -0.205 2.263
C9 -1.583 1.218 1.935
O10 -0.518 1.813 1.865
O11 -2.687 1.913 1.692
C12 -0.765 -0.674 -1.147
C13 -0.035 0.069 -2.083
H14 3.210 0.772 -2.917
H15 1.614 1.421 -3.875
H16 2.251 -0.476 -4.060
H17 2.965 -0.050 -0.571
H18 1.859 -0.801 1.210
H19 -1.645 -1.971 1.126
H20 0.331 -0.493 2.726
H21 -0.775 -1.587 3.625
H22 -2.871 -0.365 2.384
H23 -2.514 2.702 1.497
H24 -1.728 -0.507 -1.205
H25 -0.467 0.028 -3.034

Relaxed:
atom x y z
C1 2.174 0.550 -3.245
C2 1.370 0.121 -2.051
C3 1.981 -0.167 -0.834
C4 1.236 -0.586 0.264
C5 -0.144 -0.727 0.173
C6 -0.972 -1.198 1.317
C7 -0.588 -0.987 2.739
C8 -1.758 -0.218 2.189
C9 -1.560 1.223 1.937
O10 -0.502 1.798 1.918
O11 -2.733 1.852 1.703
C12 -0.761 -0.438 -1.045
C13 -0.016 -0.020 -2.138
H14 3.160 0.903 -2.947
H15 1.674 1.352 -3.786
H16 2.312 -0.280 -3.939
H17 3.054 -0.059 -0.739
H18 1.736 -0.801 1.200
H19 -1.534 -2.101 1.114
H20 0.292 -0.390 2.930
H21 -0.797 -1.769 3.452
H22 -2.762 -0.507 2.459
H23 -2.508 2.776 1.537
H24 -1.836 -0.536 -1.132
H25 -0.516 0.204 -3.072

## COCC[C@](N)(O)[C@@H]1CO1

Relaxed:
atom x y z
C1 -1.637 2.967 -0.644
O2 -1.357 1.625 -0.324
C3 -0.583 1.010 -1.338
C4 -0.251 -0.412 -0.940
C5 0.650 -0.528 0.285
N6 -0.079 -0.231 1.483
O7 1.757 0.353 0.036
C8 1.213 -1.930 0.376
C9 0.617 -2.969 1.206
O10 1.794 -2.264 1.640
H11 -2.230 3.382 0.166
H12 -0.715 3.547 -0.751
H13 -2.204 3.038 -1.577
H14 -1.151 1.003 -2.276
H15 0.337 1.580 -1.499
H16 -1.167 -0.969 -0.747
H17 0.260 -0.877 -1.786
H18 0.530 -0.278 2.289
H19 -0.501 0.684 1.410
H20 2.385 0.226 0.754
H21 1.818 -2.218 -0.478
H22 0.788 -4.007 0.955
H23 -0.276 -2.731 1.764

35.6 kJ/mol higher:
atom x y z
C1 -1.637 2.967 -0.644
O2 -1.357 1.625 -0.324
C3 -0.583 1.010 -1.338
C4 -0.251 -0.412 -0.940
C5 0.650 -0.528 0.285
N6 -0.079 -0.231 1.483
O7 1.757 0.353 0.036
C8 1.213 -1.930 0.376
C9 0.617 -2.969 1.206
O10 1.794 -2.264 1.640
H11 -2.160 3.332 0.069
H12 -0.715 3.547 -0.751
H13 -2.204 3.038 -1.577
H14 -1.151 1.003 -2.276
H15 0.337 1.580 -1.499
H16 -1.167 -0.969 -0.747
H17 0.260 -0.877 -1.786
H18 0.530 -0.278 2.289
H19 -0.501 0.684 1.410
H20 2.385 0.226 0.754
H21 1.818 -2.218 -0.478
H22 0.788 -4.007 0.955
H23 -0.276 -2.731 1.764